# Calculated bond dissociation enthalpy by substituent (gas phase, 298.15 K, from a machine-learned potential, ±2 kJ/mol)

substituent: molecule, product, bond dissociation enthalpy (kJ/mol)
acetyl: CC(=O)c1ccsc1, CC(=O)c1[c]scc1 + [H], 491.5
cyclopropyl: c1cc(C2CC2)cs1, [c]1sccc1C1CC1 + [H], 491.8
isopropyl: CC(C)c1ccsc1, CC(C)c1[c]scc1 + [H], 492.8
methyl: Cc1ccsc1, Cc1[c]scc1 + [H], 492.9
benzyl: c1ccc(Cc2ccsc2)cc1, [c]1sccc1Cc1ccccc1 + [H], 493.2
H: c1ccsc1, [c]1cccs1 + [H], 493.2
hydroxymethyl: OCc1ccsc1, OCc1[c]scc1 + [H], 493.4
vinyl: C=Cc1ccsc1, C=Cc1[c]scc1 + [H], 494.0
hydroxy: Oc1ccsc1, Oc1[c]scc1 + [H], 497.4
cyano: N#Cc1ccsc1, N#Cc1[c]scc1 + [H], 500.3
methylsulfonyl: CS(=O)(=O)c1ccsc1, CS(=O)(=O)c1[c]scc1 + [H], 502.5
fluoro: Fc1ccsc1, Fc1[c]scc1 + [H], 503.3

acetamido: CC(=O)Nc1ccc(C(N)=O)o1, CC(=O)Nc1c[c]c(C(N)=O)o1 + [H], 505.0
methylthio: CSc1ccc(C(N)=O)o1, CSc1c[c]c(C(N)=O)o1 + [H], 506.4
tert-butyl: CC(C)(C)c1ccc(C(N)=O)o1, CC(C)(C)c1c[c]c(C(N)=O)o1 + [H], 506.4
benzyl: NC(=O)c1ccc(Cc2ccccc2)o1, NC(=O)c1[c]cc(Cc2ccccc2)o1 + [H], 506.6
aminomethyl: NCc1ccc(C(N)=O)o1, NCc1c[c]c(C(N)=O)o1 + [H], 506.6
ethyl: CCc1ccc(C(N)=O)o1, CCc1c[c]c(C(N)=O)o1 + [H], 506.7
methyl: Cc1ccc(C(N)=O)o1, Cc1c[c]c(C(N)=O)o1 + [H], 506.8
hydroxymethyl: NC(=O)c1ccc(CO)o1, NC(=O)c1[c]cc(CO)o1 + [H], 507.8
fluoro: NC(=O)c1ccc(F)o1, NC(=O)c1[c]cc(F)o1 + [H], 508.2
methylsulfonyl: CS(=O)(=O)c1ccc(C(N)=O)o1, CS(=O)(=O)c1c[c]c(C(N)=O)o1 + [H], 509.4
trifluoromethyl: NC(=O)c1ccc(C(F)(F)F)o1, NC(=O)c1[c]cc(C(F)(F)F)o1 + [H], 510.5
nitro: NC(=O)c1ccc([N+](=O)[O-])o1, NC(=O)c1[c]cc([N+](=O)[O-])o1 + [H], 510.7

tert-butyl: CC(C)(C)c1ccccc1Cc1ccccc1, CC(C)(C)c1c[c]ccc1Cc1ccccc1 + [H], 470.7
isopropyl: CC(C)c1ccccc1Cc1ccccc1, CC(C)c1c[c]ccc1Cc1ccccc1 + [H], 470.9
ethyl: CCc1ccccc1Cc1ccccc1, CCc1c[c]ccc1Cc1ccccc1 + [H], 471.3
methyl: Cc1ccccc1Cc1ccccc1, Cc1c[c]ccc1Cc1ccccc1 + [H], 471.5
hydroxymethyl: OCc1ccccc1Cc1ccccc1, OCc1c[c]ccc1Cc1ccccc1 + [H], 472.0
acetyl: CC(=O)c1ccccc1Cc1ccccc1, CC(=O)c1c[c]ccc1Cc1ccccc1 + [H], 473.0
acetoxy: CC(=O)Oc1ccccc1Cc1ccccc1, CC(=O)Oc1c[c]ccc1Cc1ccccc1 + [H], 473.2
chloro: Clc1ccccc1Cc1ccccc1, Clc1c[c]ccc1Cc1ccccc1 + [H], 473.3
ethynyl: C#Cc1ccccc1Cc1ccccc1, C#Cc1c[c]ccc1Cc1ccccc1 + [H], 473.4
fluoro: Fc1ccccc1Cc1ccccc1, Fc1c[c]ccc1Cc1ccccc1 + [H], 473.6
carboxy: O=C(O)c1ccccc1Cc1ccccc1, O=C(O)c1c[c]ccc1Cc1ccccc1 + [H], 474.0
trifluoromethyl: FC(F)(F)c1ccccc1Cc1ccccc1, FC(F)(F)c1c[c]ccc1Cc1ccccc1 + [H], 475.0